Heats of reaction (computed, gas phase, 298.15 K, ±0.04 eV):

reaction: heat of reaction (eV)
- C(CNNc1ccon1)=Nc1nnc[nH]1 + ClCl → ClC(C=Nc1nnc[nH]1)NNc1ccon1 + Cl: -1.230
- C(CNNc1ccon1)=Nc1nnc[nH]1 + ClCl → Clc1cc(NNCC=Nc2nnc[nH]2)no1 + Cl: -1.152
- C(CSC1CCCCCS1)=Nc1cnnc2scnc12 + O[N+](=O)[O-] → O=[N+]([O-])c1nnc2scnc2c1N=CCSC1CCCCCS1 + O: -0.883
- C(CSC1CCCCCS1)=Nc1cnnc2scnc12 + [H][H] → c1nc2c(NCCSC3CCCCCS3)cnnc2s1: -1.059
- C(Cc1nnno1)CC12CSCCC1CN2 + ClCl → ClC1SCCC2CNC21CCCc1nnno1 + Cl: -1.215
- C(Cc1nnno1)CC12CSCCC1CN2 + OO → O=S1CCC2CNC2(CCCc2nnno2)C1 + O: -2.218